Enthalpies of homolysis of OCP (calculated, gas phase, 298.15 K, machine-learned potential, ±1.5 kJ/mol)

bond	radicals formed	enthalpy of homolysis (kJ/mol)
C-O	hydroxyl radical, [OH] + [CH2]P	367.6
C-P	[CH2]O + [PH2]	274.9
O-H	[O]CP + hydrogen atom, [H]	410.4
C-H	O[CH]P + hydrogen atom, [H]	378.2
P-H	OC[PH] + hydrogen atom, [H]	344.2